A relaxed molecule: computed positions (Å); atoms in the order of the SMILES, hydrogens last

CCC(=O)CC(=O)CN

Bonds of each atom but hydrogen, with their lengths:
C1: C2 1.52, H10 1.09, H11 1.08, H12 1.09
C2: C1 1.52, C3 1.51, H13 1.10, H14 1.09
C3: C2 1.51, O4 1.21, C5 1.52
O4: C3 1.21
C5: C3 1.52, C6 1.51, H15 1.09, H16 1.09
C6: C5 1.51, O7 1.21, C8 1.51
O7: C6 1.21
C8: C6 1.51, N9 1.44, H17 1.09, H18 1.09
N9: C8 1.44, H19 1.02, H20 1.01

Angles: C1–C2–C3 113°, C2–C3–O4 123°, C2–C3–C5 116°, O4–C3–C5 121°, C3–C5–C6 107°, C5–C6–O7 121°, C5–C6–C8 116°, O7–C6–C8 122°, C6–C8–N9 117°

atom x y z
C1 2.61 1.14 1.24
C2 1.66 -0.04 1.18
C3 1.09 -0.28 -0.20
O4 1.42 0.36 -1.17
C5 0.00 -1.34 -0.29
C6 -1.32 -0.62 -0.12
O7 -1.78 -0.40 0.98
C8 -2.00 -0.16 -1.39
N9 -3.17 0.67 -1.23
H10 2.10 2.06 0.96
H11 3.01 1.26 2.24
H12 3.44 1.01 0.55
H13 2.16 -0.97 1.48
H14 0.82 0.08 1.86
H15 0.11 -2.08 0.50
H16 0.06 -1.80 -1.28
H17 -1.25 0.36 -1.99
H18 -2.25 -1.06 -1.96
H19 -3.80 0.24 -0.55
H20 -2.91 1.56 -0.82